Calculated heats of reaction (isolated molecules, 298.15 K, ±0.9 kcal/mol):

reaction                                                                       reaction enthalpy (kcal/mol)
Oc1ccccc1SC1CCCCC1O + O[N+](=O)[O-] = O=[N+]([O-])c1cccc(SC2CCCCC2O)c1O + O    -27.9
Oc1ccccc1SC1CCCCC1O + ClCl = Oc1c(Cl)cccc1SC1CCCCC1O + Cl                      -26.6
Oc1ccccc1SC1CCCCC1O + ClCl = Oc1ccccc1SC1CCCCC1(O)Cl + Cl                      -33.9
Oc1ccccc1SC1CCCCC1O + OO = O=S(c1ccccc1O)C1CCCCC1O + O                         -53.3
Oc1ccccc1SC1CCCCC1O = O=C1CCCCC1Sc1ccccc1O + [H][H]                            16.7
Oc1ccccc1SC1CCCCC1O = Oc1ccccc1SC1=CCCCC1 + O                                  10.4
Oc1ccccc1SC1CCCCC1O + ClCl = Oc1ccccc1SC1CC(Cl)CCC1O + Cl                      -29.8
Oc1ccccc1SC1CCCCC1O + O[N+](=O)[O-] = O=[N+]([O-])c1ccc(SC2CCCCC2O)c(O)c1 + O  -29.4